## Reaction energies, computed (isolated molecules, 298.15 K, ±0.7 kcal/mol)

reaction: heat of reaction (kcal/mol) | Gibbs energy of reaction (kcal/mol)
- CC#CCC(=S)OCS + hydrogen, [H][H] → CC=CCC(=S)OCS: -40.7 | -31.0
- Brc1cc(Cc2ccccc2)no1 + nitric acid, O[N+](=O)[O-] → O=[N+]([O-])c1ccc(Cc2cc(Br)on2)cc1 + water, O: -30.2 | -28.6
- CC(C)C(C)(C)CN + methane, C → CC(C)C(C)C + ethylamine, CCN: 3.5 | 1.1
- CC(=O)c1cc(-c2ccccc2)n[nH]1 + nitric acid, O[N+](=O)[O-] → CC(=O)c1cc(-c2ccc([N+](=O)[O-])cc2)n[nH]1 + water, O: -30.8 | -29.2